**Tautomers, computed (isolated molecules, 298.15 K, machine-learned potential, ±0.5 kcal/mol)**

tautomer A: tautomer B; ΔH (A to B) (kcal/mol); ΔG (A to B) (kcal/mol); B at equilibrium (%)
N#CCc1[nH]nc(C(F)(F)F)c1Cl: N#CCc1n[nH]c(C(F)(F)F)c1Cl; 0.6; 0.6; 28
O=Cc1ccc(O)nc1: O=CC1C=CC(=O)N=C1; 30.4; 29.3; <1
O=Cc1ccc(O)nc1: O=Cc1ccc(=O)[nH]c1; -0.4; -0.5; 69
O=Cc1ccc(O)nc1: O=C1C=CC(=CO)C=N1; 24.2; 23.7; <1
O=C(O)CSSCC1CC1: OC(O)=CSSCC1CC1; 17.9; 18.1; <1
N#CCNC(=O)NCc1ccccc1: N#CCNC(O)=NCc1ccccc1; 15.1; 15.6; <1
N#CCNC(=O)NCc1ccccc1: N#CCN=C(O)NCc1ccccc1; 13.8; 14.3; <1
C=CC(NC=CF)C(C)=O: C=C(O)C(=CC)NC=CF; 4.1; 4.6; <1
C=CC(NC=CF)C(C)=O: CCC(=NC=CF)C(C)=O; -10.7; -10.5; >99
C=CC(NC=CF)C(C)=O: C=C(O)C(CC)=NC=CF; -4.0; -2.8; >99
C=CC(NC=CF)C(C)=O: C=CC(NC=CF)C(=C)O; 11.5; 12.3; <1
CC(C)c1nnn[nH]1: CC(C)c1nn[nH]n1; -1.5; -1.4; 92
CC(=O)N1CCC(S(C)(=O)=O)C1: C=C(O)N1CCC(S(C)(=O)=O)C1; 23.6; 24.0; <1
CC(O)=CCc1ccccc1: CC(=O)CCc1ccccc1; -10.5; -10.7; >99
CC(O)=CCc1ccccc1: C=C(O)CCc1ccccc1; 1.3; 1.4; 8
CC#CCN(C=O)CCC(C)=O: CC#CCN(C=O)CC=C(C)O; 6.6; 7.7; <1
CC#CCN(C=O)CCC(C)=O: C=C(O)CCN(C=O)CC#CC; 12.5; 13.0; <1
CC(=O)C1CC(CN)OC1=O: C=C(O)C1=C(O)OC(CN)C1; 28.3; 28.8; <1
CC(=O)C1CC(CN)OC1=O: CC(=O)C1=C(O)OC(CN)C1; 8.7; 8.8; <1
CC(=O)C1CC(CN)OC1=O: CC(O)=C1CC(CN)OC1=O; 0.3; 0.8; 20
CC(=O)C1CC(CN)OC1=O: C=C(O)C1CC(CN)OC1=O; 10.9; 12.0; <1
CC(=O)OC(F)CN(C)C: C=C(O)OC(F)CN(C)C; 22.7; 24.0; <1
CCNC(=O)CS(C)(=O)=O: CCNC(O)=CS(C)(=O)=O; 13.8; 14.0; <1
CCNC(=O)CS(C)(=O)=O: CCN=C(O)CS(C)(=O)=O; 13.7; 13.8; <1